**Calculated reaction thermochemistry (gas phase, 298.15 K, machine-learned potential, ±0.7 kcal/mol)**

reaction	ΔH (kcal/mol)
COC(=O)CC#CCC(C)(C)C + [H][H] ⇌ COC(=O)CC=CCC(C)(C)C	-39.0
COC(=O)CC#CCC(C)(C)C + ClCl ⇌ CC(C)(C)CC#CCC(=O)OCCl + Cl	-27.6
COC(=O)CC#CCC(C)(C)C + C ⇌ CC + COC(=O)CC#CCC(C)C	5.8
COC(=O)CC#CCC(C)(C)C + ClCl ⇌ COC(=O)CC#CCC(C)(C)CCl + Cl	-28.9
COC(=O)CC#CCC(C)(C)C + O ⇌ CC(C)(C)CC#CCC(=O)O + CO	5.0
COC(=O)CC#CCC(C)(C)C + C ⇌ CC#CCC(=O)OC + CC(C)(C)C	3.6